Bonds broken and formed, computed (gas phase, 298.15 K, bond dissociation enthalpies in kJ/mol, ±2 kJ/mol):

COC1CCCC(C2CC2)O1 + BrBr → COC1CCCC(Br)O1 + BrC1CC1; broken C-C in COC1CCCC(C2CC2)O1 410, Br-Br in BrBr 192; formed C-Br in COC1CCCC(Br)O1 295, C-Br in BrC1CC1 324; ΔH 602 - 619 = -17 kJ/mol